Interaction energies (calculated, isolated molecules, molecules kept rigid in the shapes that they have in contact, zero with the same shapes far apart, ±0.1 kcal/mol)

COC/C=C/S and uracil (O=c1cc[nH]c(=O)[nH]1), O···H:

distance (Å),interaction energy (kcal/mol)
1.42,-3.9
1.62,-9.8
1.82,-11.1
2.02,-10.4
2.22,-9.1
2.52,-6.9
2.82,-5.1
3.32,-3.1
3.82,-2.0
4.82,-0.9
5.82,-0.5
7.82,-0.2

CCN=C=O and N-methylacetamide (CNC(C)=O), C···O:

distance (Å),interaction energy (kcal/mol)
2.48,-5.0
2.68,-7.4
2.88,-7.9
3.08,-7.6
3.28,-6.9
3.58,-5.7
3.88,-4.6
4.38,-3.2
4.88,-2.2
5.88,-1.2
6.88,-0.7
8.88,-0.3

C=C[C@@H](C)C#N and hydrogen sulfide (S), C···S:

distance (Å),interaction energy (kcal/mol)
3.20,-2.0
3.40,-3.2
3.60,-3.5
3.80,-3.4
4.00,-3.0
4.30,-2.4
4.60,-1.9
5.10,-1.2
5.60,-0.8
6.60,-0.4
7.60,-0.2
9.60,-0.1

dimethyl sulfoxide (CS(C)=O) and indole (c1ccc2[nH]ccc2c1), O···H:

distance (Å),interaction energy (kcal/mol)
1.52,-5.4
1.72,-10.4
1.92,-11.5
2.12,-10.9
2.32,-9.6
2.62,-7.6
2.92,-5.8
3.42,-3.8
3.92,-2.5
4.92,-1.2
5.92,-0.6
7.92,-0.3